## Reaction enthalpies from bond strengths (computed, isolated molecules, 298.15 K, bond dissociation enthalpies in kJ/mol, machine-learned potential, ±2 kJ/mol)

CCCC(N)COC + N (ammonia) -> COCC(N)N + CCC (propane): ΔH 20.7 kJ/mol
  broken: C-C in CCCC(N)COC 343.9, N-H in N (ammonia) 448.6
  formed: C-N in COCC(N)N 347.7, C-H in CCC (propane) 424.1

CN(C)CCCS + O (water) -> CN(C)CCCO + S (hydrogen sulfide): ΔH 25.0 kJ/mol
  broken: C-S in CN(C)CCCS 316.8, O-H in O (water) 496.4
  formed: C-O in CN(C)CCCO 407.7, S-H in S (hydrogen sulfide) 380.5

CC(=O)C(N)C(=O)OCc1ccccc1 + [H][H] (hydrogen) -> OCc1ccccc1 (benzyl alcohol) + CC(=O)C(N)C=O: ΔH 36.9 kJ/mol
  broken: O-C in CC(=O)C(N)C(=O)OCc1ccccc1 421.0, H-H in [H][H] (hydrogen) 435.4
  formed: O-H in OCc1ccccc1 (benzyl alcohol) 439.7, C-H in CC(=O)C(N)C=O 379.8

O=CCCC(=O)O + Cl (hydrogen chloride) -> O=C(O)CCCl + C=O (formaldehyde): ΔH 64.7 kJ/mol
  broken: C-C in O=CCCC(=O)O 353.6, Cl-H in Cl (hydrogen chloride) 431.1
  formed: C-Cl in O=C(O)CCCl 351.5, C-H in C=O (formaldehyde) 368.5